Tautomeric equilibria, calculated (isolated molecules, 298.15 K, ±0.4 kcal/mol):

tautomer A,tautomer B,ΔH (A to B) (kcal/mol),ΔG (A to B) (kcal/mol)
COC(=O)C(N)OC,COC(=N)C(O)OC,11.0,11.1
COC(=O)C(N)OC,COC(N)=C(O)OC,26.4,25.8
COC(=O)C(N)S,COC(O)=C(N)S,22.6,22.5
COC(=O)C(N)S,COC(O)C(N)=S,7.7,8.5
COC(=O)C(N)S,COC(O)C(=N)S,16.7,17.0
COC(=O)C(N)[N+](=O)[O-],COC(O)C(=N)[N+](=O)[O-],23.4,23.4
COC(=O)C(N)[N+](=O)[O-],COC(=O)C(N)=[N+]([O-])O,5.6,6.6
COC(N)C(=O)OCF,COC(N)=C(O)OCF,24.6,24.9
COC(N)C(=O)OCF,COC(=N)C(O)OCF,7.7,8.0
COC(N)C(=O)OCN,COC(N)=C(O)OCN,24.4,24.6
COC(N)C(=O)OCN,COC(=N)C(O)OCN,10.4,11.2
COC(N)C(=O)OCO,COC(=N)C(O)OCO,11.3,11.0
COC(N)C(=O)OCO,COC(N)=C(O)OCO,26.7,26.5
COC(N)C(=O)OCS,COC(=N)C(O)OCS,10.5,10.4
COC(N)C(=O)OCS,COC(N)=C(O)OCS,25.8,25.7
COCOC(=O)C(N)F,COCOC(O)=C(N)F,26.5,26.5
COCOC(=O)C(N)F,COCOC(O)C(=N)F,16.9,16.7